# Bond dissociation enthalpy by substituent, calculated (gas phase, 298.15 K, ±2 kJ/mol)

| substituent | molecule | product | bond dissociation enthalpy (kJ/mol) |
| --- | --- | --- | --- |
| cyclopropyl | O=CCC(CC(=O)O)C1CC1 | O=CC[C](CC(=O)O)C1CC1 + [H] | 403 |
| tert-butyl | CC(C)(C)C(CC=O)CC(=O)O | CC(C)(C)[C](CC=O)CC(=O)O + [H] | 403 |
| carboxymethyl | O=CCC(CC(=O)O)CC(=O)O | O=CC[C](CC(=O)O)CC(=O)O + [H] | 404 |
| 2-oxopropyl | CC(=O)CC(CC=O)CC(=O)O | CC(=O)C[C](CC=O)CC(=O)O + [H] | 406 |
| trifluoromethyl | O=CCC(CC(=O)O)C(F)(F)F | O=CC[C](CC(=O)O)C(F)(F)F + [H] | 415 |
| H | O=CCCCC(=O)O | O=CC[CH]CC(=O)O + [H] | 420 |

| substituent | molecule | product | bond dissociation enthalpy (kJ/mol) |
| --- | --- | --- | --- |
| dimethylamino | CCC(C)CN(C)C | C[CH]CC + [CH2]N(C)C | 331 |
| mercapto | CCC(C)CS | C[CH]CC + [CH2]S | 342 |
| acetyl | CCC(C)CC(C)=O | C[CH]CC + [CH2]C(C)=O | 344 |
| cyclopropyl | CCC(C)CC1CC1 | C[CH]CC + [CH2]C1CC1 | 352 |
| carboxy | CCC(C)CC(=O)O | C[CH]CC + [CH2]C(=O)O | 353 |
| hydroxy | CCC(C)CO | C[CH]CC + [CH2]O | 354 |
| carbamoyl | CCC(C)CC(N)=O | C[CH]CC + [CH2]C(N)=O | 354 |
| tert-butyl | CCC(C)CC(C)(C)C | C[CH]CC + [CH2]C(C)(C)C | 356 |
| ethyl | CCCC(C)CC | [CH2]CC + C[CH]CC | 362 |
| acetoxy | CCC(C)COC(C)=O | C[CH]CC + [CH2]OC(C)=O | 368 |
| bromo | CCC(C)CBr | C[CH]CC + [CH2]Br | 371 |
| nitro | CCC(C)C[N+](=O)[O-] | C[CH]CC + [CH2][N+](=O)[O-] | 374 |

| substituent | molecule | product | bond dissociation enthalpy (kJ/mol) |
| --- | --- | --- | --- |
| 4-nitrophenyl | CC(=O)NC(F)Cc1ccc([N+](=O)[O-])cc1 | CC(=O)NC(F)[CH]c1ccc([N+](=O)[O-])cc1 + [H] | 375 |
| 4-chlorophenyl | CC(=O)NC(F)Cc1ccc(Cl)cc1 | CC(=O)NC(F)[CH]c1ccc(Cl)cc1 + [H] | 383 |
| methoxy | COCC(F)NC(C)=O | CO[CH]C(F)NC(C)=O + [H] | 401 |
| methoxycarbonyl | COC(=O)CC(F)NC(C)=O | COC(=O)[CH]C(F)NC(C)=O + [H] | 410 |
| dihydroxyboryl | CC(=O)NC(F)CB(O)O | CC(=O)NC(F)[CH]B(O)O + [H] | 413 |
| trimethylsilyl | CC(=O)NC(F)C[Si](C)(C)C | CC(=O)NC(F)[CH][Si](C)(C)C + [H] | 415 |
| 2-hydroxyethyl | CC(=O)NC(F)CCCO | CC(=O)NC(F)[CH]CCO + [H] | 418 |
| hydroxymethyl | CC(=O)NC(F)CCO | CC(=O)NC(F)[CH]CO + [H] | 428 |
| H | CC(=O)NC(C)F | [CH2]C(F)NC(C)=O + [H] | 433 |
| trifluoromethyl | CC(=O)NC(F)CC(F)(F)F | CC(=O)NC(F)[CH]C(F)(F)F + [H] | 434 |